Enthalpies of isomers (computed, gas phase, 298.15 K, ±1.1 kJ/mol):

**C14H14FNS**

{"isomer": "CN(/C=C/c1cccs1)Cc1ccc(F)cc1", "relative_enthalpy_kj_per_mol": 0}
{"isomer": "CN(/C=C\\c1cccs1)Cc1ccc(F)cc1", "relative_enthalpy_kj_per_mol": 17}

**C10H20N4OS**

{"isomer": "N[C@@H]1CCSC[C@H](N)[C@@H]1NC(=O)NC1CC1", "relative_enthalpy_kj_per_mol": 0}
{"isomer": "N[C@@H]1CCSC[C@@H](N)[C@@H]1NC(=O)NC1CC1", "relative_enthalpy_kj_per_mol": 0}
{"isomer": "N[C@@H]1CCSC[C@@H](N)[C@H]1NC(=O)NC1CC1", "relative_enthalpy_kj_per_mol": 2}
{"isomer": "N[C@@H]1CCSC[C@H](N)[C@H]1NC(=O)NC1CC1", "relative_enthalpy_kj_per_mol": 6}